# Deprotonation enthalpies, computed (gas phase, 298.15 K, machine-learned potential, ±1.9 kJ/mol)

## CCCC(=O)S

{"ion_formed": "CCCC(=O)[S-]", "atom": "S", "deprotonation_enthalpy_kj_per_mol": 1406.8}
{"ion_formed": "CC[CH-]C(=O)S", "atom": "C", "deprotonation_enthalpy_kj_per_mol": 1503.1}

## C=CCCOS(C)(=O)=O

{"ion_formed": "C=CCCOS([CH2-])(=O)=O", "atom": "C", "deprotonation_enthalpy_kj_per_mol": 1513.9}